A distorted molecule, calculated positions (Å) and forces (eV/Å, ±0.009). Atoms in the order of the SMILES, hydrogens last

# O=C[C@H]1NC(=O)[C@@H]1[N+](=O)[O-]

Energy above the relaxed shape: 3.635 eV

14
positions, forces
O 0.347 -2.722 -0.332 -0.995 -3.945 1.324
C 0.549 -1.710 -0.858 5.990 0.769 -2.266
C -0.134 -0.532 -0.575 -1.539 3.138 -0.575
N -1.365 -0.567 0.319 -1.319 -4.628 -3.408
C -0.696 0.065 1.162 -1.650 9.395 10.925
O -1.187 0.671 2.251 2.511 -3.268 -3.908
C 0.556 0.525 0.469 -4.095 -1.358 -3.000
N 0.591 2.061 -0.040 -5.790 -8.278 -1.423
O 1.443 2.555 0.488 6.142 5.999 2.960
O -0.264 2.361 -0.827 -0.210 1.437 -0.755
H 1.679 -1.538 -1.509 -3.009 -0.241 1.160
H -0.375 0.013 -1.455 -0.176 0.517 -0.868
H -2.108 -1.279 0.613 1.641 1.324 -1.156
H 1.440 0.416 0.957 2.499 -0.863 0.989